Heats of reaction, calculated (isolated molecules, 298.15 K, ±0.6 kcal/mol):

| reaction | type | ΔH (kcal/mol) | Gibbs energy of reaction (kcal/mol) |
| --- | --- | --- | --- |
| C=CCCC=CCCO → C=CC=CC=CCCO + hydrogen ([H][H]) | reverse of the hydrogenation of the C=C bond | 20.3 | 11.4 |
| OCCC=CC1C=CCCC1 → C=CC=CC=CCCO + ethylene (C=C) | reverse of the Diels-Alder reaction with ethylene | 35.1 | 21.5 |
| C=CC1C=CC(CCO)CC1 → C=CC=CC=CCCO + ethylene (C=C) | reverse of the Diels-Alder reaction with ethylene | 32.7 | 18.9 |
| C=CC(Cl)CC=CCCO → C=CC=CC=CCCO + hydrogen chloride (Cl) | reverse of the addition of hydrogen chloride to the C=C bond | 5.7 | -5.0 |
| C=C=CCO + propionic acid (CCC(=O)O) → O=C(O)CC=C=CCO + methane (C) | reverse of the exchange of groups with methane | -3.5 | -0.7 |
| CNC(=O)CC=C=CCO + water (O) → O=C(O)CC=C=CCO + methylamine (CN) | reverse of the condensation of the acid with methylamine | 8.6 | 7.6 |
| O=C(O)CC=C1CC=CCC1CO → O=C(O)CC=C=CCO + 1,3-butadiene (C=CC=C) | reverse of the Diels-Alder reaction with 1,3-butadiene | 53.2 | 37.9 |
| CC=C=CCO + carbon dioxide (O=C=O) → O=C(O)CC=C=CCO | reverse of the loss of carbon dioxide | 7.1 | 18.5 |
| CC(=O)NC1COOC1Cl + hydrogen chloride (Cl) → CC(=O)NC1COOC1 + chlorine (ClCl) | reverse of the chlorination of a saturated carbon | 32.2 | 31.5 |
| acetic acid (CC(=O)O) + NC1COOC1 → CC(=O)NC1COOC1 + water (O) | reverse of the hydrolysis of the C(=O)-N bond | -4.0 | -3.4 |
| ethane (CC) + O=CNC1COOC1 → CC(=O)NC1COOC1 + methane (C) | reverse of the exchange of groups with methane | -9.1 | -9.0 |
| O=C(CCl)NC1COOC1 + hydrogen chloride (Cl) → CC(=O)NC1COOC1 + chlorine (ClCl) | reverse of the chlorination of a saturated carbon | 27.3 | 25.8 |